**Geometry and vibrations, computed (gas phase, Å, at the energy minimum)**

**C=CCC(=O)NCCN, C6H12N2O**

21
C=CCC(=O)NCCN
C -3.719 0.737 -0.293
C -2.629 1.475 -0.093
C -1.512 1.081 0.824
C -0.172 1.169 0.116
O 0.158 2.165 -0.508
N 0.616 0.076 0.227
C 1.934 0.012 -0.362
C 2.270 -1.428 -0.693
N 2.152 -2.245 0.516
H -4.499 1.063 -0.965
H -3.859 -0.210 0.211
H -2.498 2.416 -0.612
H -1.687 0.086 1.233
H -1.460 1.785 1.659
H 0.338 -0.705 0.795
H 2.683 0.421 0.324
H 1.939 0.633 -1.255
H 3.262 -1.464 -1.154
H 1.550 -1.803 -1.421
H 2.225 -3.228 0.294
H 2.908 -2.035 1.155

Harmonic vibrations (cm^-1): 15, 41, 84, 105, 139, 202, 255, 290, 300, 393, 415, 507, 550, 575, 654, 776, 827, 903, 912, 931, 937, 964, 1002, 1024, 1030, 1102, 1111, 1168, 1200, 1216, 1257, 1290, 1313, 1332, 1351, 1399, 1432, 1459, 1470, 1514, 1518, 1550, 1661, 1694, 1738, 3009, 3016, 3036, 3089, 3093, 3119, 3143, 3182, 3237, 3506, 3594, 3632
Zero-point energy: 480.1 kJ/mol
Entropy at 298.15 K (vibrations below 60 cm^-1 counted as 60): 425.1 J/(mol K)
Rotational constants (GHz): 3.125, 0.719, 0.636

**C=CCC(=O)NCN(C)C, C7H14N2O**

24
C=CCC(=O)NCN(C)C
C -3.311 -1.596 0.324
C -2.863 -0.618 1.111
C -1.613 -0.704 1.928
C -0.472 0.199 1.471
O 0.372 0.598 2.253
N -0.461 0.485 0.143
C 0.605 1.213 -0.491
N 1.450 0.341 -1.290
C 2.218 -0.559 -0.443
C 2.345 1.144 -2.105
H -4.218 -1.485 -0.252
H -2.784 -2.538 0.248
H -3.417 0.313 1.167
H -1.227 -1.726 1.914
H -1.800 -0.442 2.968
H -1.151 0.045 -0.441
H 1.160 1.719 0.309
H 0.182 1.964 -1.157
H 2.800 -1.231 -1.071
H 1.547 -1.157 0.170
H 2.900 -0.017 0.227
H 2.956 0.488 -2.721
H 3.017 1.770 -1.499
H 1.766 1.793 -2.761

Harmonic vibrations (cm^-1): 34, 64, 69, 75, 101, 192, 249, 263, 290, 324, 380, 385, 394, 449, 508, 554, 595, 633, 744, 868, 892, 916, 948, 977, 1026, 1048, 1069, 1087, 1121, 1126, 1143, 1198, 1237, 1244, 1284, 1305, 1311, 1330, 1339, 1424, 1443, 1453, 1473, 1475, 1493, 1496, 1506, 1510, 1519, 1564, 1690, 1750, 2950, 2967, 3006, 3051, 3078, 3082, 3090, 3113, 3126, 3137, 3142, 3157, 3238, 3625
Zero-point energy: 552.3 kJ/mol
Entropy at 298.15 K (vibrations below 60 cm^-1 counted as 60): 449.4 J/(mol K)
Rotational constants (GHz): 2.300, 0.678, 0.603